Computed conformers (isolated molecules, atoms numbered as in the SMILES, hydrogens last, ±0.004 eV):

**CC(=O)[C@@H]1NCC[C@H]1N(CNN)c1ccco1**

conformer: shape | ΔE (eV)
- 1: C1-C2-C4-N5 -148°; C7-C8-N9-C10 56°; C8-N9-C10-N11 -140°; N9-C10-N11-N12 61°; C10-N11-N12-H31 160°; hydrogen bond N5-H···O3 2.22 Å | 0.000
- 2: C1-C2-C4-N5 -173°; C7-C8-N9-C10 -88°; C8-N9-C10-N11 74°; N9-C10-N11-N12 -94°; C10-N11-N12-H31 -91° | 0.081
- 3: C1-C2-C4-N5 -149°; C7-C8-N9-C10 62°; C8-N9-C10-N11 91°; N9-C10-N11-N12 177°; C10-N11-N12-H31 -34° | 0.119
- 4: C1-C2-C4-N5 34°; C7-C8-N9-C10 -105°; C8-N9-C10-N11 -107°; N9-C10-N11-N12 64°; C10-N11-N12-H31 -89°; hydrogen bond N12-H···O3 2.15 Å | 0.122
- 5: C1-C2-C4-N5 -173°; C7-C8-N9-C10 59°; C8-N9-C10-N11 131°; N9-C10-N11-N12 99°; C10-N11-N12-H31 -86° | 0.156

**CC(=O)[C@@H]1NCC[C@@H]1[N+](=O)[O-]**

- 1: C1-C2-C4-N5 -17°; C7-C8-N9-O10 -79° | 0.000
- 2: C1-C2-C4-N5 -100°; C7-C8-N9-O10 31° | 0.092
- 3: C1-C2-C4-N5 -171°; C7-C8-N9-O10 -12° | 0.100
- 4: C1-C2-C4-N5 176°; C7-C8-N9-O10 23° | 0.158